# Calculated conformers (gas phase, atoms numbered as in the SMILES, hydrogens last, from a machine-learned potential, ±0.4 kJ/mol)

## OB(OCN[C@H]1CCCOC1)c1nnns1

conformer,shape,relative energy (kJ/mol)
1,H17-O1-B2-O3 1°; O1-B2-O3-C4 -177°; B2-O3-C4-N5 -78°; O3-C4-N5-C6 -63°; C4-N5-C6-C7 83°; hydrogen bond N5-H···N13 2.28 Å,0.00
2,H17-O1-B2-O3 1°; O1-B2-O3-C4 -177°; B2-O3-C4-N5 -79°; O3-C4-N5-C6 -54°; C4-N5-C6-C7 180°; hydrogen bond N5-H···N13 2.28 Å,1.77
3,H17-O1-B2-O3 -180°; O1-B2-O3-C4 1°; B2-O3-C4-N5 150°; O3-C4-N5-C6 83°; C4-N5-C6-C7 76°,9.13
4,H17-O1-B2-O3 -3°; O1-B2-O3-C4 169°; B2-O3-C4-N5 -61°; O3-C4-N5-C6 149°; C4-N5-C6-C7 69°,10.14
5,H17-O1-B2-O3 0°; O1-B2-O3-C4 -1°; B2-O3-C4-N5 -178°; O3-C4-N5-C6 77°; C4-N5-C6-C7 -56°; N5 on C6 axial,10.64

## OB(OCOC1CCCCC1)[C@H](Cl)COc1cc(F)nnc1O

conformer,shape,relative energy (kJ/mol)
1,H24-O1-B2-O3 177°; O1-B2-O3-C4 5°; B2-O3-C4-O5 159°; O3-C4-O5-C6 69°; C4-O5-C6-C7 129°; O5 on C6 axial,0.00
2,H24-O1-B2-O3 177°; O1-B2-O3-C4 2°; B2-O3-C4-O5 -123°; O3-C4-O5-C6 -84°; C4-O5-C6-C7 -165°; O5 on C6 axial,0.40
3,H24-O1-B2-O3 0°; O1-B2-O3-C4 178°; B2-O3-C4-O5 -69°; O3-C4-O5-C6 -75°; C4-O5-C6-C7 154°; O5 on C6 equatorial,10.28
4,H24-O1-B2-O3 -176°; O1-B2-O3-C4 7°; B2-O3-C4-O5 89°; O3-C4-O5-C6 70°; C4-O5-C6-C7 71°,21.71
5,H24-O1-B2-O3 -1°; O1-B2-O3-C4 -5°; B2-O3-C4-O5 -105°; O3-C4-O5-C6 72°; C4-O5-C6-C7 136°; O5 on C6 equatorial,35.64

## OB(OCO[C@H]1CCN[C@H]2CNCS[C@H]21)c1cnncn1

conformer,shape,relative energy (kJ/mol)
1,H22-O1-B2-O3 -12°; O1-B2-O3-C4 -12°; B2-O3-C4-O5 53°; O3-C4-O5-C6 69°; C4-O5-C6-C7 120°; O5 on C6 equatorial; C11 on C10 equatorial; S14 on C15 axial; N9 on C10 axial; C6 on C15 equatorial; hydrogen bond O1-H···O5 2.18 Å,0.00
2,H22-O1-B2-O3 178°; O1-B2-O3-C4 -152°; B2-O3-C4-O5 83°; O3-C4-O5-C6 60°; C4-O5-C6-C7 60°; O5 on C6 equatorial; C11 on C10 equatorial; S14 on C15 axial; N9 on C10 axial; C6 on C15 equatorial; hydrogen bond O1-H···N21 2.25 Å,19.69

## OB(OCO[C@H]1CCN[C@H]2CNCS[C@@H]21)c1cnncn1

conformer,shape,relative energy (kJ/mol)
1,H22-O1-B2-O3 -178°; O1-B2-O3-C4 -10°; B2-O3-C4-O5 -97°; O3-C4-O5-C6 85°; C4-O5-C6-C7 107°; hydrogen bond O1-H···N21 2.28 Å,0.00
2,H22-O1-B2-O3 9°; O1-B2-O3-C4 10°; B2-O3-C4-O5 -54°; O3-C4-O5-C6 -74°; C4-O5-C6-C7 113°; hydrogen bond O1-H···O5 2.04 Å,17.55
3,H22-O1-B2-O3 -15°; O1-B2-O3-C4 7°; B2-O3-C4-O5 38°; O3-C4-O5-C6 82°; C4-O5-C6-C7 133°; hydrogen bond O1-H···O5 2.01 Å,25.71
4,H22-O1-B2-O3 -14°; O1-B2-O3-C4 148°; B2-O3-C4-O5 -92°; O3-C4-O5-C6 -81°; C4-O5-C6-C7 -68°,26.20

## OB(OCOc1nc2c([nH]1)CCC2)c1nn[nH]n1

conformer,shape,relative energy (kJ/mol)
1,H19-O1-B2-O3 -179°; O1-B2-O3-C4 -4°; B2-O3-C4-O5 -88°; O3-C4-O5-C6 -80°; C4-O5-C6-N7 -19°,0.00
2,H19-O1-B2-O3 9°; O1-B2-O3-C4 9°; B2-O3-C4-O5 -55°; O3-C4-O5-C6 -79°; C4-O5-C6-N7 -19°,9.77
3,H19-O1-B2-O3 -8°; O1-B2-O3-C4 -9°; B2-O3-C4-O5 54°; O3-C4-O5-C6 80°; C4-O5-C6-N7 14°,10.38

## OB(OCS[C@H]1CC[C@@H]2NCO[C@@H]21)Sc1nnon1

conformer,shape,relative energy (kJ/mol)
1,H20-O1-B2-O3 -8°; O1-B2-O3-C4 -10°; B2-O3-C4-S5 108°; O3-C4-S5-C6 -78°; C4-S5-C6-C7 176°; hydrogen bond O1-H···O12 1.75 Å,0.00
2,H20-O1-B2-O3 -9°; O1-B2-O3-C4 -180°; B2-O3-C4-S5 -117°; O3-C4-S5-C6 68°; C4-S5-C6-C7 156°,10.60
3,H20-O1-B2-O3 177°; O1-B2-O3-C4 165°; B2-O3-C4-S5 -132°; O3-C4-S5-C6 76°; C4-S5-C6-C7 -174°; hydrogen bond O1-H···N19 1.92 Å,11.33
4,H20-O1-B2-O3 179°; O1-B2-O3-C4 178°; B2-O3-C4-S5 76°; O3-C4-S5-C6 -132°; C4-S5-C6-C7 175°; hydrogen bond O1-H···N16 1.91 Å,18.62
5,H20-O1-B2-O3 -18°; O1-B2-O3-C4 2°; B2-O3-C4-S5 57°; O3-C4-S5-C6 50°; C4-S5-C6-C7 59°,22.02